## Calculated electron affinities of radicals (isolated molecules, 298.15 K, machine-learned potential, ±0.02 eV)

radical	anion	electron affinity (eV)
N#C[C]1CCCC(N)N1	N#C[C-]1CCCC(N)N1	1.046
N#CC1CCCC([NH])N1	N#CC1CCCC([NH-])N1	1.514
N#CC1CCCC(N)[N]1	N#CC1CCCC(N)[N-]1	1.740
[CH2]C(=O)NCN(C)C=C	C=CN(C)CNC([CH2-])=O	1.801
C#CCCOOC([CH2])=O	C#CCCOOC([CH2-])=O	2.159
CC[CH]C(=O)CCO	CC[CH-]C(=O)CCO	2.168
CCCC(=O)[CH]CO	CCCC(=O)[CH-]CO	2.185
CCCC(=O)CC[O]	CCCC(=O)CC[O-]	2.365
CS(=O)(=O)[C](N)C(=O)O	CS(=O)(=O)[C-](N)C(=O)O	2.440
NC(=S)[N]c1ccco1	NC(=S)[N-]c1ccco1	2.627
[CH2]S(=O)(=O)C(N)C(=O)O	[CH2-]S(=O)(=O)C(N)C(=O)O	2.693
C=CN(C)C[N]C(C)=O	C=CN(C)C[N-]C(C)=O	2.944
[NH]C(=S)Nc1ccco1	[NH-]C(=S)Nc1ccco1	3.138
C[Si](C)(C)[N]C(=O)O	C[Si](C)(C)[N-]C(=O)O	3.177
Cc1csc(C([NH])=O)n1	Cc1csc(C([NH-])=O)n1	3.221
[C]#CCCOOC(C)=O	[C-]#CCCOOC(C)=O	3.351
C[Si](C)(C)NC([O])=O	C[Si](C)(C)NC(=O)[O-]	3.488
[C-]#[N+]CB([O])O	[C-]#[N+]CB([O-])O	3.634
CS(=O)(=O)C(N)C([O])=O	CS(=O)(=O)C(N)C(=O)[O-]	4.387